Geometry (computed, gas phase, Å, at the energy minimum)

C#CC/N=C\CBr, C5H6BrN

13
C5H6BrN
H -0.87 -1.02 0.20
H 0.05 2.47 -0.11
H 0.55 0.39 3.53
H -1.11 1.16 -0.28
N 0.87 0.75 -0.93
C 0.37 0.67 2.53
C 0.16 1.01 1.39
H 1.38 -0.92 -1.92
C -0.36 -1.40 -0.67
H 0.04 -2.38 -0.48
C 0.70 -0.48 -1.21
C -0.07 1.39 -0.01
Br -1.72 -1.64 -2.05

Rotational constants (GHz): 4.081, 0.757, 0.709

C#CC/N=C/CC, C6H9N

16
C6H9N
C -1.63 1.37 0.64
H -2.46 1.80 0.09
C 1.12 -0.21 -1.38
C -0.02 0.02 -0.44
N -0.54 1.18 -0.31
C -2.10 0.19 1.37
H -1.31 2.13 1.35
C -2.47 -0.80 1.96
H 2.70 0.15 0.06
H 3.19 -0.86 -1.31
H -0.37 -0.83 0.14
H 2.19 -1.53 -0.03
C 2.37 -0.64 -0.62
H 1.30 0.70 -1.94
H 0.84 -1.00 -2.08
H -2.81 -1.66 2.48

Rotational constants (GHz): 5.460, 1.316, 1.135

C#CC/N=C/CC(N)=O, C6H8N2O

17
C6H8N2O
H 1.38 0.07 2.22
H -1.60 -2.33 0.14
H -0.33 -2.30 -1.03
N -1.61 0.38 -1.65
C 1.00 0.86 1.56
H 0.44 -1.56 1.25
C -1.88 -0.92 -1.40
C 3.06 2.11 0.42
H 0.45 1.57 2.18
H -0.97 0.87 -1.04
H 3.88 2.61 -0.04
O -2.77 -1.54 -1.95
C -0.97 -1.65 -0.43
H -2.24 0.87 -2.25
N 0.10 0.34 0.55
C -0.08 -0.92 0.53
C 2.13 1.55 0.94

Rotational constants (GHz): 4.241, 0.705, 0.644

C#CC/N=C\CC1CC1, C8H11N

20
C8H11N
N -0.43 -1.69 1.61
C 1.38 -0.01 -1.02
H -0.73 0.27 -1.59
C -1.20 -0.59 2.22
C 1.24 1.28 -1.79
C -2.87 0.53 0.46
H 1.95 1.49 -2.57
H -1.77 -1.01 3.04
H 0.31 0.74 0.67
H -0.55 0.18 2.64
H 0.31 -0.39 -2.93
C -2.12 0.03 1.26
H 2.19 -0.66 -1.32
C 0.26 0.15 -2.00
H -3.53 0.97 -0.24
H 1.95 0.21 1.04
C 0.55 -1.38 0.87
C 1.05 -0.03 0.45
H 0.89 2.14 -1.24
H 1.11 -2.23 0.45

Rotational constants (GHz): 2.432, 1.126, 0.865

C#CC/N=C/CC=O, C6H7NO

15
C6H7NO
H 2.34 -0.94 -0.57
C -1.19 1.06 2.57
H -2.10 1.23 0.68
N 0.65 0.22 -0.30
H -0.58 2.10 0.81
C -1.08 1.17 1.07
C 1.19 -0.99 -2.31
H -0.71 -0.99 0.69
H 0.86 -1.89 -0.45
O -0.76 0.14 3.21
C -0.35 0.02 0.46
H 1.03 -1.04 -4.57
C 1.29 -0.97 -0.85
C 1.10 -1.02 -3.51
H -1.70 1.90 3.06

Rotational constants (GHz): 8.252, 0.766, 0.724

C#CC/N=C\CC=O, C6H7NO

15
C6H7NO
C -0.47 1.16 0.26
O 0.23 1.47 2.99
H -0.40 0.44 -2.87
C -0.99 -2.32 -1.38
C 0.55 0.28 0.92
H 1.48 -0.10 2.89
C -0.61 -1.20 -1.60
N -0.82 1.15 -0.96
H 1.52 0.35 0.42
C 0.77 0.57 2.38
H -0.96 1.89 0.90
C -0.16 0.17 -1.84
H -1.33 -3.31 -1.20
H 0.93 0.22 -1.74
H 0.27 -0.77 0.82

Rotational constants (GHz): 4.262, 1.088, 0.937